Computed electron affinities of radicals (gas phase, 298.15 K, ±0.5 kcal/mol):

radical                  anion                     electron affinity (kcal/mol)
NC(=O)C1CN([O])CCO1      NC(=O)C1CN([O-])CCO1      22.3
C#CC[C](O)C(=O)CC(=C)C   C#CC[C-](O)C(=O)CC(=C)C   37.3
[NH]C(CO)C(=O)OCC(=O)O   [NH-]C(CO)C(=O)OCC(=O)O   49.8
N[C](CO)C(=O)OCC(=O)O    N[C-](CO)C(=O)OCC(=O)O    51.9
C#CCC(O)C(=O)[CH]C(=C)C  C#CCC(O)C(=O)[CH-]C(=C)C  52.0
NC(CO)C(=O)O[CH]C(=O)O   NC(CO)C(=O)O[CH-]C(=O)O   53.8
COC(Br)C[O]              COC(Br)C[O-]              58.4
C#CCC([O])C(=O)CC(=C)C   C#CCC([O-])C(=O)CC(=C)C   61.8
NC(C[O])C(=O)OCC(=O)O    NC(C[O-])C(=O)OCC(=O)O    66.2
[NH]C(=O)C1CN(O)CCO1     [NH-]C(=O)C1CN(O)CCO1     69.5
[C]#CCC(O)C(=O)CC(=C)C   [C-]#CCC(O)C(=O)CC(=C)C   79.9
NC(CO)C(=O)OCC([O])=O    NC(CO)C(=O)OCC(=O)[O-]    102.6